Conformers of Cc1ccc(NC(=S)NCc2ccccc2)cc1 (calculated, gas phase, atoms numbered as in the SMILES, hydrogens last, from a machine-learned potential, ±0.4 kJ/mol):

conformer	shape	energy above the lowest (kJ/mol)
1	C4-C5-N6-C7 -122°; C5-N6-C7-S8 -180°; N6-C7-N9-C10 -171°; C7-N9-C10-C11 102°; N9-C10-C11-C12 -64°	0.00
2	C4-C5-N6-C7 -54°; C5-N6-C7-S8 -177°; N6-C7-N9-C10 -178°; C7-N9-C10-C11 -164°; N9-C10-C11-C12 -114°	1.39
3	C4-C5-N6-C7 53°; C5-N6-C7-S8 179°; N6-C7-N9-C10 178°; C7-N9-C10-C11 165°; N9-C10-C11-C12 117°	1.47
4	C4-C5-N6-C7 50°; C5-N6-C7-S8 -180°; N6-C7-N9-C10 178°; C7-N9-C10-C11 165°; N9-C10-C11-C12 -61°	1.54